Tautomers, computed (gas phase, 298.15 K, ±0.03 eV):

tautomer A	tautomer B	ΔH (A to B) (eV)	ΔG (A to B) (eV)	B at equilibrium (%)
NC(=Cc1ccccc1)C(O)NC[N+](=O)[O-]	NC(Cc1ccccc1)C(=O)NC[N+](=O)[O-]	-0.932	-0.933	>99
NC(Cc1ccccc1)C(=O)NC=[N+]([O-])O	NC(Cc1ccccc1)C(=O)NC[N+](=O)[O-]	-0.606	-0.581	>99
NC(Cc1ccccc1)=C(O)NC[N+](=O)[O-]	NC(Cc1ccccc1)C(=O)NC[N+](=O)[O-]	-0.920	-0.912	>99
NC(Cc1ccccc1)C(O)=NC=[N+]([O-])O	NC(Cc1ccccc1)C(=O)NC[N+](=O)[O-]	-0.875	-0.895	>99
COCN=C(O)c1cccc(C(C)=O)c1	COCNC(=O)c1cccc(C(C)=O)c1	-0.456	-0.471	>99
C=C(O)c1cccc(C(O)=NCOC)c1	COCNC(=O)c1cccc(C(C)=O)c1	-1.016	-1.046	>99
C=C(O)c1cccc(C(=O)NCOC)c1	COCNC(=O)c1cccc(C(C)=O)c1	-0.537	-0.553	>99
CC(C)(C)C1=NC(=Cc2ccccc2)C=CN1	CC(C)(C)c1nccc(Cc2ccccc2)n1	-0.633	-0.616	>99
CC(C)(C)C1=NC=CC(=Cc2ccccc2)N1	CC(C)(C)c1nccc(Cc2ccccc2)n1	-0.558	-0.555	>99
CSCN=C(O)C(C=C(O)O)C(C)C	CSCNC(=O)C(CC(=O)O)C(C)C	-1.450	-1.508	>99
CSCN=C(O)C(CC(=O)O)C(C)C	CSCNC(=O)C(CC(=O)O)C(C)C	-0.517	-0.542	>99
CSCNC(=O)C(C=C(O)O)C(C)C	CSCNC(=O)C(CC(=O)O)C(C)C	-0.955	-0.991	>99
CSCNC(O)=C(CC(=O)O)C(C)C	CSCNC(=O)C(CC(=O)O)C(C)C	-0.990	-1.033	>99
Fc1n[nH]cc1C(F)F	Fc1[nH]ncc1C(F)F	0.160	0.155	<1
N=C(S)C(O)NCN	NCNC(=O)C(N)S	-0.765	-0.782	>99
NCNC(O)C(N)=S	NCNC(=O)C(N)S	-0.393	-0.411	>99
NCNC(O)=C(N)S	NCNC(=O)C(N)S	-0.785	-0.792	>99
NCN=C(O)C(N)S	NCNC(=O)C(N)S	-0.629	-0.627	>99
N=C(O)C1=C(O)OC(CO)C1	NC(=O)C1CC(CO)OC1=O	-1.286	-1.248	>99
NC(O)=C1CC(CO)OC1=O	NC(=O)C1CC(CO)OC1=O	-0.469	-0.436	>99
NC(=O)C1=C(O)OC(CO)C1	NC(=O)C1CC(CO)OC1=O	-0.578	-0.536	>99
N=C(O)C1CC(CO)OC1=O	NC(=O)C1CC(CO)OC1=O	-0.638	-0.604	>99
CN(C)c1ncn[nH]1	CN(C)c1nc[nH]n1	-0.029	-0.020	69
CN(C)c1nnc[nH]1	CN(C)c1nc[nH]n1	-0.337	-0.329	>99